Molecules relaxed and distorted: calculated positions (bohr); atoms in the order of the SMILES, hydrogens last

COC(=O)C[C@@H](C)OC(=O)CC(=O)O:

Relaxed:
26
positions
C -7.738 -0.215 1.851
O -5.750 1.624 1.917
C -3.836 1.153 0.332
O -3.746 -0.657 -1.045
C -1.852 3.192 0.484
C 0.542 2.448 -0.879
C 2.507 4.519 -0.929
O 1.519 0.297 0.516
C 2.753 -1.433 -0.813
O 3.274 -1.210 -3.036
C 3.353 -3.714 0.770
C 5.493 -5.421 -0.122
O 6.473 -6.877 1.311
O 6.150 -5.277 -2.550
H -7.009 -2.066 2.355
H -8.564 -0.304 -0.026
H -9.117 0.422 3.224
H -2.632 4.901 -0.366
H -1.472 3.622 2.461
H 0.104 1.801 -2.781
H 4.204 3.864 -1.884
H 1.778 6.152 -1.946
H 2.994 5.099 0.984
H 3.728 -3.161 2.710
H 1.642 -4.868 0.805
H 5.206 -3.899 -3.338

0.1003 hartree higher:
26
positions
C -7.690 -0.370 1.926
O -5.852 1.672 1.827
C -3.852 1.146 0.256
O -3.630 -0.376 -1.082
C -1.700 3.242 0.476
C 0.645 2.420 -0.783
C 2.526 4.452 -0.809
O 1.765 0.422 0.374
C 2.751 -1.489 -0.788
O 3.194 -1.114 -2.868
C 3.346 -3.829 0.766
C 5.519 -5.441 -0.101
O 6.565 -6.846 1.235
O 6.104 -5.243 -2.563
H -6.986 -2.086 2.358
H -8.565 -0.209 -0.004
H -9.116 0.283 3.253
H -2.624 4.843 -0.553
H -1.446 3.542 2.426
H 0.032 1.697 -2.829
H 4.224 3.717 -1.744
H 1.837 6.151 -1.796
H 2.922 5.229 0.877
H 3.845 -3.159 2.705
H 1.600 -4.907 0.880
H 5.141 -3.935 -3.407

COC(=O)CSCCC(C)=O:

0.2420 hartree higher:
23
positions
C -0.651 -6.465 0.333
O 1.664 -4.760 -0.621
C 1.264 -2.395 0.691
O 0.234 -1.656 2.496
C 3.705 -1.061 -0.453
S 4.859 1.900 0.661
C 2.099 4.172 -0.436
C -0.194 3.622 0.649
C -1.913 2.040 -0.635
C -4.719 1.750 0.479
O -1.459 1.127 -2.783
H 0.006 -6.489 2.756
H -2.039 -5.171 0.681
H -0.720 -7.912 -0.288
H 3.013 -0.791 -2.522
H 5.263 -2.434 -0.701
H 2.449 3.943 -2.738
H 3.130 6.174 -0.090
H -1.211 5.686 0.548
H -0.326 3.334 2.694
H -5.568 3.549 0.938
H -5.790 0.479 -0.976
H -4.191 0.656 2.342

Relaxed:
23
positions
C -0.614 -6.221 0.667
O 1.366 -4.749 -0.442
C 1.630 -2.431 0.537
O 0.364 -1.637 2.253
C 3.694 -1.030 -0.852
S 4.673 1.898 0.550
C 2.422 4.139 -0.709
C -0.225 4.027 0.394
C -1.951 2.138 -0.886
C -4.419 1.625 0.421
O -1.383 1.114 -2.858
H -0.250 -6.515 2.667
H -2.419 -5.266 0.442
H -0.608 -8.002 -0.343
H 3.052 -0.717 -2.783
H 5.354 -2.246 -0.940
H 2.360 3.950 -2.757
H 3.285 5.957 -0.267
H -1.147 5.871 0.190
H -0.176 3.610 2.412
H -5.332 3.386 0.979
H -5.652 0.541 -0.810
H -4.023 0.552 2.134

NC(=O)[C@@H]1CO[C@@H](OO)C1:

0.0123 hartree higher:
19
positions
N 1.617 -4.050 0.725
C -0.250 -3.227 2.282
O -0.819 -4.310 4.226
C -1.550 -0.792 1.482
C -1.999 -0.437 -1.260
O 0.309 0.245 -2.381
C 1.225 2.121 -0.718
O 0.250 4.506 -1.360
O 1.371 5.190 -3.752
C 0.177 1.516 1.910
H 2.013 -3.152 -0.899
H 2.526 -5.647 1.191
H -3.275 -0.671 2.588
H -3.534 0.756 -1.742
H -2.502 -2.403 -2.250
H 3.270 2.153 -0.904
H 0.435 4.116 -4.894
H -0.901 3.131 2.587
H 1.682 1.135 3.253

Relaxed:
19
positions
N 1.617 -4.050 0.725
C -0.250 -3.227 2.282
O -0.819 -4.310 4.226
C -1.550 -0.792 1.482
C -2.045 -0.615 -1.349
O 0.309 0.245 -2.381
C 1.225 2.121 -0.718
O 0.250 4.506 -1.360
O 1.371 5.190 -3.752
C 0.177 1.516 1.910
H 2.013 -3.152 -0.899
H 2.526 -5.647 1.191
H -3.275 -0.671 2.588
H -3.534 0.756 -1.742
H -2.502 -2.403 -2.250
H 3.270 2.153 -0.904
H 0.435 4.116 -4.894
H -0.901 3.131 2.587
H 1.682 1.135 3.253

CC(=O)/C=C(\O)P(C)C:

0.2298 hartree higher:
20
positions
C 3.800 4.554 2.089
C 1.845 2.690 2.619
O 0.930 2.498 4.765
C 0.571 1.567 0.497
C -1.458 0.134 0.705
O -2.486 -0.504 2.836
P -3.202 -1.376 -2.076
C -3.061 -4.578 -0.808
C -0.878 -1.462 -4.376
H 4.065 5.626 4.095
H 5.653 3.342 2.405
H 3.907 5.451 0.971
H 1.302 2.064 -1.468
H -1.724 0.437 4.080
H -3.872 -4.918 0.783
H -3.788 -5.794 -2.268
H -0.908 -5.443 -0.291
H -1.411 -2.742 -5.910
H -0.766 0.521 -5.173
H 1.362 -2.348 -3.660

Relaxed:
20
positions
C 3.939 4.479 2.372
C 1.691 2.774 2.716
O 0.826 2.401 4.859
C 0.619 1.583 0.501
C -1.425 0.026 0.710
O -2.489 -0.488 2.929
P -3.148 -1.381 -1.933
C -3.038 -4.682 -0.870
C -0.678 -1.419 -4.363
H 4.184 5.641 4.045
H 5.623 3.318 2.109
H 3.723 5.659 0.701
H 1.436 1.958 -1.326
H -1.496 0.477 4.205
H -4.102 -4.852 0.879
H -3.934 -5.865 -2.297
H -1.108 -5.331 -0.559
H -1.356 -2.584 -5.919
H -0.372 0.478 -5.095
H 1.101 -2.188 -3.666

ClC[SiH2]Cc1ccc(Cl)cc1:

0.0091 hartree higher:
21
positions
Cl -5.544 -2.208 -2.812
C -3.851 -3.260 0.046
Si -3.844 -0.546 2.366
C -2.167 2.222 0.922
C 0.404 1.579 0.058
C 0.879 0.853 -2.479
C 3.199 0.192 -3.253
C 5.222 0.157 -1.527
Cl 8.166 -0.766 -2.559
C 4.890 0.854 0.998
C 2.422 1.589 1.774
H -1.975 -3.765 -0.653
H -4.883 -4.982 0.638
H -6.469 -0.116 3.051
H -2.407 -1.504 4.600
H -2.177 3.714 2.358
H -3.365 2.966 -0.618
H -0.681 0.871 -3.778
H 3.552 -0.365 -5.220
H 6.357 0.774 2.266
H 2.099 2.006 3.720

Relaxed:
21
positions
Cl -5.511 -2.219 -2.811
C -3.862 -3.254 -0.030
Si -3.825 -0.623 2.353
C -2.213 2.207 0.959
C 0.401 1.545 0.070
C 0.842 0.856 -2.439
C 3.239 0.155 -3.254
C 5.221 0.132 -1.537
Cl 8.213 -0.748 -2.532
C 4.838 0.805 0.970
C 2.431 1.501 1.754
H -1.966 -3.789 -0.621
H -4.837 -4.926 0.658
H -6.453 -0.034 3.081
H -2.402 -1.511 4.588
H -2.146 3.700 2.381
H -3.360 2.902 -0.607
H -0.708 0.864 -3.771
H 3.571 -0.367 -5.198
H 6.401 0.782 2.280
H 2.131 2.024 3.710

C=C/C=N\C#CC:

0.1229 hartree higher:
14
positions
C -1.584 3.054 4.639
C -1.113 1.803 2.493
C -2.829 1.942 0.350
N -2.565 0.823 -1.794
C -0.529 -0.648 -2.209
C 1.562 -2.278 -2.912
C 3.318 -3.643 -3.501
H -0.312 2.956 6.231
H -3.260 4.208 4.838
H 0.560 0.648 2.278
H -4.507 3.101 0.567
H 4.686 -3.806 -1.975
H 2.638 -5.530 -3.963
H 4.285 -2.900 -5.158

Relaxed:
14
positions
C -1.584 3.054 4.639
C -1.113 1.803 2.493
C -2.829 1.942 0.350
N -2.565 0.823 -1.794
C -0.529 -0.648 -2.209
C 1.214 -2.006 -2.795
C 3.318 -3.643 -3.501
H -0.312 2.956 6.231
H -3.260 4.208 4.838
H 0.560 0.648 2.278
H -4.507 3.101 0.567
H 4.686 -3.806 -1.975
H 2.638 -5.530 -3.963
H 4.285 -2.900 -5.158

CO[C@@](O)(C[C@H]1CO1)C1CC1:

0.0231 hartree higher:
25
positions
C 3.705 0.381 3.324
O 1.456 1.155 2.096
C 0.417 -0.658 0.422
O -0.285 -2.863 1.724
C -1.911 0.646 -0.680
C -3.549 1.756 1.355
C -6.273 1.318 1.394
O -4.651 -0.043 3.079
C 2.328 -1.506 -1.530
C 3.733 0.339 -3.355
C 1.729 -1.633 -4.300
H 5.287 0.295 2.002
H 4.102 1.796 4.755
H 3.462 -1.456 4.223
H -1.797 -2.479 2.670
H -2.978 -0.752 -1.751
H -1.334 2.156 -1.959
H -2.819 3.415 2.299
H -7.119 0.184 -0.084
H -7.506 2.664 2.315
H 3.542 -2.991 -0.824
H 2.804 2.280 -3.220
H 5.485 0.186 -3.711
H 2.528 -3.182 -5.357
H -0.113 -1.033 -4.931

Relaxed:
25
positions
C 3.705 0.381 3.324
O 1.456 1.155 2.096
C 0.417 -0.658 0.422
O -0.285 -2.863 1.724
C -1.911 0.646 -0.680
C -3.549 1.756 1.355
C -6.273 1.318 1.394
O -4.651 -0.043 3.079
C 2.328 -1.506 -1.530
C 3.494 0.361 -3.305
C 1.729 -1.633 -4.300
H 5.287 0.295 2.002
H 4.102 1.796 4.755
H 3.462 -1.456 4.223
H -1.797 -2.479 2.670
H -2.978 -0.752 -1.751
H -1.334 2.156 -1.959
H -2.819 3.415 2.299
H -7.119 0.184 -0.084
H -7.506 2.664 2.315
H 3.542 -2.991 -0.824
H 2.804 2.280 -3.220
H 5.485 0.186 -3.711
H 2.528 -3.182 -5.357
H -0.113 -1.033 -4.931